# Computed heats of reaction (isolated molecules, 298.15 K, from a machine-learned potential, ±0.6 kcal/mol)

reaction: reaction enthalpy (kcal/mol), ΔG (kcal/mol)
- COCC(CC#N)N=O + ClCl -> COCC(Cl)(CC#N)N=O + Cl: -29.7, -28.9
- COCC(CC#N)N=O + ClCl -> N#CCC(COCCl)N=O + Cl: -32.8, -31.8
- COCC(CC#N)N=O + C -> CC#N + COCC(C)N=O: -0.7, -2.4
- COCC(CC#N)N=O + O -> COCC(CC(N)=O)N=O: -20.5, -9.1
- COCC(CC#N)N=O + C -> CCOC + N#CCCN=O: 3.6, 1.4